Enthalpies of isomers, computed (isolated molecules, 298.15 K):

C9H15N5O3S2 (±0.04 eV)

isomer: relative enthalpy (eV)
CC(=O)N[C@@H]1COCN[C@H]1S[C@H](N)c1onnc1S: 0.399
O=S(=O)(Nc1cn[nH]n1)[C@@H]1OCS[C@H]2NCCC[C@H]21: 0.146
C[C@@H](c1nnn(C=O)n1)S(=O)(=O)NC1CCSCC1: 0.000

C9H16O (±0.009 eV)

C=CO[C@@H](C)/C=C\C(C)C: 0.048
C=CO[C@@H](C)/C=C/C(C)C: 0.000

C10H19NO (±0.02 eV)

CN(C)[C@H]1CC[C@H]([C@@H]2CO2)CC1: 2.530
CC(=O)C[C@@H]1CC[C@H](N(C)C)C1: 1.416
CC(=O)N[C@@H]1CC[C@H]1C(C)(C)C: 0.902
CC[C@H]1CC[C@H](NC(C)=O)CC1: 0.083
CC(C)[C@H]1CC[C@H](C(N)=O)CC1: 0.000

C11H15N5O (±0.03 eV)

CO[C@@H]1[C@@H]2NCC[C@@H]2C[C@H]1C#Cn1ncnn1: 3.558
C[C@@H](NO)C(C)(C)c1nncc2nccnc12: 2.106
CN(C)c1cc(N)c(C/C=N\O)c2[nH]cnc12: 0.786
c1nnnc2[nH]c(OCC3CCCCC3)nc12: 0.785
CC(C)(C)NNc1nnc2ccc(O)cc2n1: 0.629
NC[C@@H]1c2c[nH]nc2C[C@@H]1[C@H](O)n1cccn1: 0.521
Nc1nocc1CN[C@@H]1CCCc2[nH]cnc21: 0.518
CC(=O)Nc1nnnc2c1CC[C@@H]1NCC[C@H]21: 0.383
C=C(NC(=O)N[C@@H]1CC[C@@H]2C[C@@H]21)c1nc[nH]n1: 0.025
O[C@@H](c1c[nH]cn1)[C@@H]1CCCCc2[nH]nnc21: 0.000

C16H26N4OS2 (±0.014 eV)

CS[C@@H]1CCC[C@@H]2CC[C@@]2([C@@H](C(N)=O)N(CN)c2cc[nH]c2)S1: 0.438
CS[C@@H]1CCC[C@@H]2CC[C@@]2([C@H](C(N)=O)N(CN)c2cc[nH]c2)S1: 0.304
CS[C@@H]1CCC[C@H]2CC[C@@]2([C@@H](C(N)=O)N(CN)c2cc[nH]c2)S1: 0.134
CS[C@@H]1CCC[C@@H]2CC[C@]2([C@H](C(N)=O)N(CN)c2cc[nH]c2)S1: 0.000

C2H4N2S (±0.011 eV)

[N-]=[N+]=CCS: 1.430
CSC=[N+]=[N-]: 1.418
N=C=NCS: 0.454
NCN=C=S: 0.000

C6H9F3O4S (±0.03 eV)

CC(=O)O[C@@H](COC(F)(F)F)[S@@](C)=O: 0.038
CS(=O)(=O)C[C@@H](CC=O)OC(F)(F)F: 0.000

C6H5N3O2S2 (±0.02 eV)

O=S(=O)(c1cc[nH]c1)c1nncs1: 1.264
CS(=O)(=O)c1ncnc2ncsc12: 0.000